Heats of reaction (calculated, isolated molecules, 298.15 K, ±0.7 kcal/mol):

reaction: heat of reaction (kcal/mol)
CC(=O)OC1CC(C=O)OC1=O + hydrogen peroxide, OO -> CC(=O)OC1CC(C(=O)O)OC1=O + water, O: -86.3
CC(=O)OC1CC(C=O)OC1=O + methane, C -> ethane, CC + O=COC1CC(C=O)OC1=O: 12.3
CC(=O)OC1CC(F)C(=O)O1 + methane, C -> ethane, CC + O=COC1CC(F)C(=O)O1: 10.8
CC(=O)OC1CC(F)C(=O)O1 + chlorine, ClCl -> O=C(CCl)OC1CC(F)C(=O)O1 + hydrogen chloride, Cl: -22.0
CC(=O)OC1CC(F)OC1=O + chlorine, ClCl -> CC(=O)OC1(Cl)CC(F)OC1=O + hydrogen chloride, Cl: -25.3
CC(=O)OC1CC(F)OC1=O + methane, C -> ethane, CC + O=COC1CC(F)OC1=O: 10.7
CC(=O)OC1CC(N)C(=O)O1 + methane, C -> ethane, CC + NC1CC(OC=O)OC1=O: 10.4
CC(=O)OC1CC(N)C(=O)O1 + water, O -> acetic acid, CC(=O)O + NC1CC(O)OC1=O: -0.6
CC(=O)OC1CC(OC(C)=O)C(=O)O1 + chlorine, ClCl -> CC(=O)OC1CC(Cl)(OC(C)=O)OC1=O + hydrogen chloride, Cl: -26.4
CC(=O)OC1CC(OC(C)=O)C(=O)O1 + chlorine, ClCl -> CC(=O)OC1CC(OC(=O)CCl)OC1=O + hydrogen chloride, Cl: -22.5
CC(=O)OC1CC(S(C)(=O)=O)C(=O)O1 + water, O -> acetic acid, CC(=O)O + CS(=O)(=O)C1CC(O)OC1=O: -2.7
CC(=O)OC1CC(S(C)(=O)=O)C(=O)O1 + chlorine, ClCl -> CS(=O)(=O)C1CC(OC(=O)CCl)OC1=O + hydrogen chloride, Cl: -21.2